## Reaction energies (computed, gas phase, 298.15 K, from a machine-learned potential, ±0.6 kcal/mol)

reaction	heat of reaction (kcal/mol)	ΔG (kcal/mol)	log10 K
CCC(N)Br + methane (C) → ethane (CC) + CC(N)Br	2.8	2.0	-1.4
CCC(S)Br + hydrogen chloride (Cl) → CCC(S)Cl + hydrogen bromide (Br)	1.9	1.8	-1.3
CCC(S)Br + ammonia (N) → CCC(N)S + hydrogen bromide (Br)	1.7	2.2	-1.6
CCCC(Br)OC(C)=O + ammonia (N) → CCCC(N)OC(C)=O + hydrogen bromide (Br)	-1.5	-1.0	0.7
CCCC(Br)OC(C)=O + hydrogen chloride (Cl) → CCCC(Cl)OC(C)=O + hydrogen bromide (Br)	1.3	1.3	-0.9
CCCCCBr + ammonia (N) → CCCCCN + hydrogen bromide (Br)	6.2	6.6	-4.9
CCCCCBr + methane (C) → bromomethane (CBr) + pentane (CCCCC)	4.6	3.8	-2.8
CN(C)C(Br)CCC(F)(F)F + methane (C) → CCCC(F)(F)F + CN(C)CBr	4.7	1.9	-1.4
CN(C)C(Br)CCC(F)(F)F + methane (C) → CC(Br)N(C)C + CCC(F)(F)F	1.8	-0.7	0.5
CN(C)CCC(Br)C#N + chlorine (ClCl) → CN(C)CC(Cl)C(Br)C#N + hydrogen chloride (Cl)	-27.1	-26.5	19.4
CN(C)CCC(Br)C#N + water (O) → CN(C)CCC(Br)C(N)=O	-21.4	-9.9	7.3
CN(C)CCC(Br)C(N)=O + water (O) → CN(C)CCC(Br)C(=O)O + ammonia (N)	2.0	3.0	-2.2
CN(C)CCC(Br)C(N)=O + ammonia (N) → CN(C)CCC(N)C(N)=O + hydrogen bromide (Br)	1.6	2.4	-1.8
CN(C)CCC(Br)CO + ammonia (N) → CN(C)CCC(N)CO + hydrogen bromide (Br)	6.3	7.1	-5.2
CN(C)CCC(Br)CO + hydrogen chloride (Cl) → CN(C)CCC(Cl)CO + hydrogen bromide (Br)	2.0	2.2	-1.6